Conformers of C[Si](C)(C)c1ccc(B(O)OC(N)=O)cc1 (calculated, gas phase, atoms numbered as in the SMILES, hydrogens last, from a machine-learned potential, ±0.4 kJ/mol):

{"conformer": "1", "shape": "C1-Si2-C5-C6 -179°; C7-C8-B9-O10 0°; C8-B9-O10-H28 -180°; C8-B9-O11-C12 180°; B9-O11-C12-N13 -180°; hydrogen bond O10-H···O14 1.84 Å", "delta_e_kj_per_mol": 0.00}
{"conformer": "2", "shape": "C1-Si2-C5-C6 47°; C7-C8-B9-O10 179°; C8-B9-O10-H28 -180°; C8-B9-O11-C12 180°; B9-O11-C12-N13 -180°; hydrogen bond O10-H···O14 1.84 Å", "delta_e_kj_per_mol": 0.31}
{"conformer": "3", "shape": "C1-Si2-C5-C6 157°; C7-C8-B9-O10 -3°; C8-B9-O10-H28 180°; C8-B9-O11-C12 -179°; B9-O11-C12-N13 178°; hydrogen bond O10-H···O14 1.84 Å", "delta_e_kj_per_mol": 0.63}
{"conformer": "4", "shape": "C1-Si2-C5-C6 -118°; C7-C8-B9-O10 0°; C8-B9-O10-H28 0°; C8-B9-O11-C12 -178°; B9-O11-C12-N13 16°; hydrogen bond N13-H···O10 1.97 Å", "delta_e_kj_per_mol": 33.68}
{"conformer": "5", "shape": "C1-Si2-C5-C6 -56°; C7-C8-B9-O10 -148°; C8-B9-O10-H28 3°; C8-B9-O11-C12 36°; B9-O11-C12-N13 -153°", "delta_e_kj_per_mol": 34.84}